## Electron affinities of radicals, computed (gas phase, 298.15 K, ±0.6 kcal/mol)

| radical | anion | electron affinity (kcal/mol) |
| --- | --- | --- |
| CCC1CCC(=O)[C](O)C1 | CCC1CCC(=O)[C-](O)C1 | 29.9 |
| CCC1CCC(=O)[C](N(C)C)C1 | CCC1CCC(=O)[C-](N(C)C)C1 | 29.9 |
| [CH2]C(=O)NC1CC(CC)CCC1=O | [CH2-]C(=O)NC1CC(CC)CCC1=O | 37.5 |
| CCC1CCC(=O)[C](NC(C)=O)C1 | CCC1CCC(=O)[C-](NC(C)=O)C1 | 39.0 |
| CCC1CCC(=O)[C](Cc2ccccc2)C1 | CCC1CCC(=O)[C-](Cc2ccccc2)C1 | 40.1 |
| CCC1C[CH]C(=O)C(N(C)C)C1 | CCC1C[CH-]C(=O)C(N(C)C)C1 | 40.6 |
| CCC1CCC(=O)[C](OC(C)=O)C1 | CCC1CCC(=O)[C-](OC(C)=O)C1 | 41.1 |
| CCC1C[CH]C(=O)C(Cc2ccccc2)C1 | CCC1C[CH-]C(=O)C(Cc2ccccc2)C1 | 43.4 |
| CCC1C[CH]C(=O)C(OC(C)=O)C1 | CCC1C[CH-]C(=O)C(OC(C)=O)C1 | 44.0 |
| CCC1CCC(=O)[C](CO)C1 | CCC1CCC(=O)[C-](CO)C1 | 46.5 |
| [CH2]C(=O)OC1CC(CC)CCC1=O | [CH2-]C(=O)OC1CC(CC)CCC1=O | 46.7 |
| CCC1C[CH]C(=O)C(O)C1 | CCC1C[CH-]C(=O)C(O)C1 | 47.0 |
| CCC1C[CH]C(=O)C(CO)C1 | CCC1C[CH-]C(=O)C(CO)C1 | 49.0 |
| CCC1C[CH]C(=O)C(NC(C)=O)C1 | CCC1C[CH-]C(=O)C(NC(C)=O)C1 | 50.2 |
| CCC1CCC(=O)C(C[O])C1 | CCC1CCC(=O)C(C[O-])C1 | 52.8 |
| CCC1CCC(=O)C([O])C1 | CCC1CCC(=O)C([O-])C1 | 55.1 |
| CCC1CCC(=O)C([N]C(C)=O)C1 | CCC1CCC(=O)C([N-]C(C)=O)C1 | 64.3 |